Geometry, calculated (isolated molecules, Å, at the energy minimum)

17
C7H7NO2
C -1.15 3.28 1.11
O 1.20 -1.13 -1.65
N -1.71 4.27 1.32
C -0.47 2.06 0.82
H 0.11 0.93 2.66
O 0.11 -0.97 0.31
C -0.05 1.42 -0.49
H 0.23 -3.50 -1.77
H 0.29 -3.57 0.01
C 0.63 0.35 0.41
C -0.07 -3.01 -0.85
H 0.62 2.00 -1.13
C 0.50 -1.63 -0.81
H -0.87 1.02 -1.08
H 1.71 0.34 0.33
C 0.06 1.10 1.59
H -1.15 -2.96 -0.78
SMILES: CC(=O)O[C@@H]1C=C(C#N)C1